## Enthalpies of homolysis, computed (isolated molecules, 298.15 K, from a machine-learned potential, ±2 kJ/mol)

### NCCC(=O)c1cccc(C(=O)O)c1

bond,radicals formed,enthalpy of homolysis (kJ/mol)
C-C,[CH2]N + [CH2]C(=O)c1cccc(C(=O)O)c1,328.4
C-C,[CH2]CN + O=[C]c1cccc(C(=O)O)c1,362.6
C-N,[NH2] + [CH2]CC(=O)c1cccc(C(=O)O)c1,363.5
C-H,N[CH]CC(=O)c1cccc(C(=O)O)c1 + [H],386.4
C-H,NC[CH]C(=O)c1cccc(C(=O)O)c1 + [H],391.1
C-C,NCC[C]=O + O=C(O)c1c[c]ccc1,413.0
N-H,[NH]CCC(=O)c1cccc(C(=O)O)c1 + [H],424.6
C-C,NCCC(=O)c1c[c]ccc1 + O=[C]O,446.7
C-O,NCCC(=O)c1cccc([C]=O)c1 + [OH],459.7
O-H,NCCC(=O)c1cccc(C([O])=O)c1 + [H],459.9
C-H,NCCC(=O)c1[c]ccc(C(=O)O)c1 + [H],470.6
C-H,NCCC(=O)c1c[c]cc(C(=O)O)c1 + [H],473.2
C-H,NCCC(=O)c1cc[c]c(C(=O)O)c1 + [H],477.1
C-H,NCCC(=O)c1[c]c(C(=O)O)ccc1 + [H],477.2

### CN(C)CC(N)CN(C)C

bond,radicals formed,enthalpy of homolysis (kJ/mol)
C-C,[CH2]N(C)C + CN(C)C[CH]N,308.3
C-N,[CH3] + C[N]CC(N)CN(C)C,327.3
C-N,C[N]C + [CH2]C(N)CN(C)C,335.5
C-N,CN(C)C[CH]CN(C)C + [NH2],365.7
C-H,CN(C)C[C](N)CN(C)C + [H],367.8
C-H,CN(C)[CH]C(N)CN(C)C + [H],388.3
C-H,[CH2]N(C)CC(N)CN(C)C + [H],388.9
N-H,CN(C)CC([NH])CN(C)C + [H],423.8